# Deprotonation enthalpies of CC(=O)Cn1cccc1 (calculated, isolated molecules, 298.15 K, ±2 kJ/mol)

| ion formed | atom | deprotonation enthalpy (kJ/mol) |
| --- | --- | --- |
| CC(=O)[CH-]n1cccc1 | C | 1478 |
| [CH2-]C(=O)Cn1cccc1 | C | 1501 |